Calculated acidities of CC(C)COC(=O)C(O)C1CC1 (gas phase, 298.15 K, machine-learned potential, ±2 kJ/mol):

ion formed: atom | deprotonation enthalpy (kJ/mol)
CC(C)COC(=O)C([O-])C1CC1: O | 1540.2
CC(C)COC(=O)[C-](O)C1CC1: C | 1544.6